Conformers, calculated (gas phase, atoms numbered as in the SMILES, hydrogens last, machine-learned potential, ±0.004 eV)

**CC(C)(C)[C@H]1CC[C@@H](C2CCC2)C1**

| conformer | shape | ΔE (eV) |
| --- | --- | --- |
| 1 | C1-C2-C5-C6 -67°; C7-C8-C9-C10 -174° | 0.000 |
| 2 | C1-C2-C5-C6 64°; C7-C8-C9-C10 -176° | 0.007 |
| 3 | C1-C2-C5-C6 63°; C7-C8-C9-C10 50° | 0.032 |
| 4 | C1-C2-C5-C6 175°; C7-C8-C9-C10 171° | 0.037 |
| 5 | C1-C2-C5-C6 -63°; C7-C8-C9-C10 -49° | 0.041 |

**CC(C)(C)[C@H]1CC[C@H](O)C1**

| conformer | shape | ΔE (eV) |
| --- | --- | --- |
| 1 | C1-C2-C5-C6 -178°; C7-C8-O9-H26 60° | 0.000 |
| 2 | C1-C2-C5-C6 -64°; C7-C8-O9-H26 -175° | 0.013 |
| 3 | C1-C2-C5-C6 -67°; C7-C8-O9-H26 -58° | 0.052 |